## Bond lengths and angles (computed, gas phase, atoms numbered as in the SMILES, hydrogens last)

### C[C@@H](S)O[C@@H]1CNC[C@@H]1C=O

bond,length (Å)
C1-C2,1.511
C2-S3,1.829
C2-O4,1.404
O4-C5,1.425
C5-C6,1.549
C6-N7,1.469
N7-C8,1.464
C8-C9,1.528
C9-C10,1.504
C10=O11,1.207
C9-C5,1.531

angle,value (degrees)
C1-C2-S3,112.3
C1-C2-O4,107.2
S3-C2-O4,112.9
C2-O4-C5,114.7
O4-C5-C6,111.5
O4-C5-C9,106.4
C6-C5-C9,103.7
C5-C6-N7,108.0
C6-N7-C8,105.6
N7-C8-C9,104.7
C8-C9-C10,116.5
C8-C9-C5,102.9
C10-C9-C5,112.4
C9-C10-O11,123.6

### C[C@@H](S)O[C@H]1CNC[C@H]1C=O

bond,length (Å)
C1-C2,1.509
C2-S3,1.827
C2-O4,1.412
O4-C5,1.417
C5-C6,1.532
C6-N7,1.462
N7-C8,1.457
C8-C9,1.528
C9-C10,1.510
C10=O11,1.209
C9-C5,1.556

angle,value (degrees)
C1-C2-S3,112.5
C1-C2-O4,107.0
S3-C2-O4,112.7
C2-O4-C5,114.3
O4-C5-C6,109.3
O4-C5-C9,112.9
C6-C5-C9,104.8
C5-C6-N7,104.2
C6-N7-C8,105.2
N7-C8-C9,101.4
C8-C9-C10,109.7
C8-C9-C5,102.7
C10-C9-C5,110.1
C9-C10-O11,123.4

### COC(=O)COC(=O)[C@@H](O)C1CC1

bond,length (Å)
C1-O2,1.435
O2-C3,1.336
C3=O4,1.199
C3-C5,1.514
C5-O6,1.417
O6-C7,1.340
C7=O8,1.205
C7-C9,1.513
C9-O10,1.404
C9-C11,1.514
C11-C12,1.500
C12-C13,1.505
C13-C11,1.497

angle,value (degrees)
C1-O2-C3,114.3
O2-C3-O4,125.2
O2-C3-C5,109.7
O4-C3-C5,125.1
C3-C5-O6,110.6
C5-O6-C7,114.5
O6-C7-O8,124.1
O6-C7-C9,112.2
O8-C7-C9,123.6
C7-C9-O10,108.9
C7-C9-C11,110.1
O10-C9-C11,111.6
C9-C11-C12,119.3
C9-C11-C13,119.2

### F[C@@H]1CC[C@@H](NC[C@@H]2NC[C@@H]3CC[C@H]3CO2)C1

bond,length (Å)
F1-C2,1.401
C2-C3,1.529
C3-C4,1.543
C4-C5,1.534
C5-N6,1.453
N6-C7,1.452
C7-C8,1.515
C8-N9,1.438
N9-C10,1.469
C10-C11,1.514
C11-C12,1.545
C12-C13,1.550
C13-C14,1.544
C14-C15,1.506
C15-O16,1.420
C5-C17,1.524
C17-C2,1.513
O16-C8,1.436
C14-C11,1.534

angle,value (degrees)
F1-C2-C3,108.9
F1-C2-C17,108.4
C3-C2-C17,105.1
C2-C3-C4,106.0
C3-C4-C5,105.4
C4-C5-N6,112.9
C4-C5-C17,102.7
N6-C5-C17,112.0
C5-N6-C7,112.8
N6-C7-C8,110.6
C7-C8-N9,109.3
C7-C8-O16,104.8
N9-C8-O16,115.0
C8-N9-C10,119.4

### F[C@@H]1CC[C@H](NC[C@@H]2NC[C@@H]3CC[C@@H]3CO2)C1

bond,length (Å)
F1-C2,1.395
C2-C3,1.531
C3-C4,1.531
C4-C5,1.531
C5-N6,1.455
N6-C7,1.449
C7-C8,1.517
C8-N9,1.446
N9-C10,1.459
C10-C11,1.524
C11-C12,1.547
C12-C13,1.546
C13-C14,1.544
C14-C15,1.514
C15-O16,1.416
C5-C17,1.528
C17-C2,1.531
O16-C8,1.420
C14-C11,1.551

angle,value (degrees)
F1-C2-C3,110.2
F1-C2-C17,110.6
C3-C2-C17,106.1
C2-C3-C4,105.1
C3-C4-C5,103.5
C4-C5-N6,110.4
C4-C5-C17,101.8
N6-C5-C17,109.9
C5-N6-C7,113.6
N6-C7-C8,109.5
C7-C8-N9,111.0
C7-C8-O16,105.2
N9-C8-O16,114.7
C8-N9-C10,114.8

### CC(C)(C)C/C=C\C(=O)O

bond,length (Å)
C1-C2,1.526
C2-C3,1.527
C2-C4,1.526
C2-C5,1.545
C5-C6,1.494
C6=C7,1.340
C7-C8,1.475
C8=O9,1.207
C8-O10,1.353

angle,value (degrees)
C1-C2-C3,109.7
C1-C2-C4,109.3
C1-C2-C5,110.2
C3-C2-C4,109.3
C3-C2-C5,110.8
C4-C2-C5,107.5
C2-C5-C6,113.9
C5-C6-C7,128.3
C6-C7-C8,125.3
C7-C8-O9,127.9
C7-C8-O10,110.3
O9-C8-O10,121.7